Isomers (calculated, isolated molecules, 298.15 K, ±0.9 kJ/mol):

C5H7NO4:

isomer: ΔH relative to the lowest isomer listed (kJ/mol)
- O=C(O)/C=N\C(=O)CCO: 0.5
- O=C(O)/C=N/C(=O)CCO: 0.0

C11H15NO2:

- COc1ccc(C/C(O)=C/CN)cc1: 0.0
- COc1ccc(C/C(O)=C\CN)cc1: 24.4